Conformers of C1CCN[C@H]2C[C@H]3CCCCNC[C@@H]3[C@H]2CC1 (calculated, gas phase, atoms numbered as in the SMILES, hydrogens last, machine-learned potential, ±0.1 kcal/mol)

conformer	shape	relative energy (kcal/mol)
1	differs in other angles	0.00
2	differs in other angles	1.98
3	differs in other angles	2.75
4	differs in other angles	4.96
5	differs in other angles	5.41